# Bonds broken and formed, calculated (isolated molecules, 298.15 K, bond dissociation enthalpies in kJ/mol, machine-learned potential, ±2 kJ/mol)

CNS(=O)(=O)CS + chloromethane, CCl -> CNS(=O)(=O)CSC + hydrogen chloride, Cl; broken S-H in CNS(=O)(=O)CS 372, C-Cl in chloromethane, CCl 350; formed S-C in CNS(=O)(=O)CSC 320, H-Cl in hydrogen chloride, Cl 431; ΔH 722 - 751 = -29 kJ/mol